Calculated dissociation curves (isolated molecules, molecules kept rigid in the shapes that they have in contact, zero with the same shapes far apart, machine-learned potential, ±0.1 kcal/mol):

CCCC (butane) and C=CC=O (acrolein), C···C:

{"distance_angstrom": 2.99, "energy_kcal_per_mol": -0.7}
{"distance_angstrom": 3.19, "energy_kcal_per_mol": -1.7}
{"distance_angstrom": 3.39, "energy_kcal_per_mol": -2.0}
{"distance_angstrom": 3.59, "energy_kcal_per_mol": -1.8}
{"distance_angstrom": 3.79, "energy_kcal_per_mol": -1.6}
{"distance_angstrom": 4.09, "energy_kcal_per_mol": -1.2}
{"distance_angstrom": 4.39, "energy_kcal_per_mol": -0.9}
{"distance_angstrom": 4.89, "energy_kcal_per_mol": -0.5}
{"distance_angstrom": 5.39, "energy_kcal_per_mol": -0.3}
{"distance_angstrom": 6.39, "energy_kcal_per_mol": -0.1}
{"distance_angstrom": 7.39, "energy_kcal_per_mol": -0.1}
{"distance_angstrom": 9.39, "energy_kcal_per_mol": 0.0}

CC#C[C@@H](C)N and CC(C)=O (acetone), H···O:

{"distance_angstrom": 1.77, "energy_kcal_per_mol": -1.5}
{"distance_angstrom": 1.97, "energy_kcal_per_mol": -3.9}
{"distance_angstrom": 2.17, "energy_kcal_per_mol": -4.4}
{"distance_angstrom": 2.37, "energy_kcal_per_mol": -4.1}
{"distance_angstrom": 2.57, "energy_kcal_per_mol": -3.5}
{"distance_angstrom": 2.87, "energy_kcal_per_mol": -2.6}
{"distance_angstrom": 3.17, "energy_kcal_per_mol": -1.9}
{"distance_angstrom": 3.67, "energy_kcal_per_mol": -1.0}
{"distance_angstrom": 4.17, "energy_kcal_per_mol": -0.6}
{"distance_angstrom": 5.17, "energy_kcal_per_mol": -0.2}
{"distance_angstrom": 6.17, "energy_kcal_per_mol": -0.1}
{"distance_angstrom": 8.17, "energy_kcal_per_mol": 0.0}

CN(C)C (trimethylamine) and CN(C)C (trimethylamine), C···C:

{"distance_angstrom": 3.36, "energy_kcal_per_mol": -1.3}
{"distance_angstrom": 3.56, "energy_kcal_per_mol": -2.5}
{"distance_angstrom": 3.76, "energy_kcal_per_mol": -2.7}
{"distance_angstrom": 3.96, "energy_kcal_per_mol": -2.6}
{"distance_angstrom": 4.16, "energy_kcal_per_mol": -2.3}
{"distance_angstrom": 4.46, "energy_kcal_per_mol": -1.8}
{"distance_angstrom": 4.76, "energy_kcal_per_mol": -1.3}
{"distance_angstrom": 5.26, "energy_kcal_per_mol": -0.8}
{"distance_angstrom": 5.76, "energy_kcal_per_mol": -0.5}
{"distance_angstrom": 6.76, "energy_kcal_per_mol": -0.2}
{"distance_angstrom": 7.76, "energy_kcal_per_mol": -0.1}
{"distance_angstrom": 9.76, "energy_kcal_per_mol": 0.0}

C#C[C@@H](C)Cl and c1ccncc1 (pyridine), C···N:

{"distance_angstrom": 2.92, "energy_kcal_per_mol": -1.9}
{"distance_angstrom": 3.12, "energy_kcal_per_mol": -3.9}
{"distance_angstrom": 3.32, "energy_kcal_per_mol": -4.3}
{"distance_angstrom": 3.52, "energy_kcal_per_mol": -4.0}
{"distance_angstrom": 3.72, "energy_kcal_per_mol": -3.5}
{"distance_angstrom": 4.02, "energy_kcal_per_mol": -2.7}
{"distance_angstrom": 4.32, "energy_kcal_per_mol": -2.0}
{"distance_angstrom": 4.82, "energy_kcal_per_mol": -1.2}
{"distance_angstrom": 5.32, "energy_kcal_per_mol": -0.8}
{"distance_angstrom": 6.32, "energy_kcal_per_mol": -0.3}
{"distance_angstrom": 7.32, "energy_kcal_per_mol": -0.2}
{"distance_angstrom": 9.32, "energy_kcal_per_mol": -0.1}

NC(=O)NBr and CNC(C)=O (N-methylacetamide), Br···C:

{"distance_angstrom": 3.46, "energy_kcal_per_mol": -8.2}
{"distance_angstrom": 3.66, "energy_kcal_per_mol": -12.9}
{"distance_angstrom": 3.86, "energy_kcal_per_mol": -14.0}
{"distance_angstrom": 4.06, "energy_kcal_per_mol": -13.3}
{"distance_angstrom": 4.26, "energy_kcal_per_mol": -11.9}
{"distance_angstrom": 4.56, "energy_kcal_per_mol": -9.6}
{"distance_angstrom": 4.86, "energy_kcal_per_mol": -7.5}
{"distance_angstrom": 5.36, "energy_kcal_per_mol": -5.0}
{"distance_angstrom": 5.86, "energy_kcal_per_mol": -3.5}
{"distance_angstrom": 6.86, "energy_kcal_per_mol": -1.9}
{"distance_angstrom": 7.86, "energy_kcal_per_mol": -1.1}
{"distance_angstrom": 9.86, "energy_kcal_per_mol": -0.5}

CC(C)=N and c1ccccc1 (benzene), N···C:

{"distance_angstrom": 3.23, "energy_kcal_per_mol": -1.6}
{"distance_angstrom": 3.43, "energy_kcal_per_mol": -3.1}
{"distance_angstrom": 3.63, "energy_kcal_per_mol": -3.4}
{"distance_angstrom": 3.83, "energy_kcal_per_mol": -3.2}
{"distance_angstrom": 4.03, "energy_kcal_per_mol": -2.8}
{"distance_angstrom": 4.33, "energy_kcal_per_mol": -2.2}
{"distance_angstrom": 4.63, "energy_kcal_per_mol": -1.7}
{"distance_angstrom": 5.13, "energy_kcal_per_mol": -1.0}
{"distance_angstrom": 5.63, "energy_kcal_per_mol": -0.7}
{"distance_angstrom": 6.63, "energy_kcal_per_mol": -0.3}
{"distance_angstrom": 7.63, "energy_kcal_per_mol": -0.2}
{"distance_angstrom": 9.63, "energy_kcal_per_mol": -0.1}